Relaxed molecules: calculated positions (nm); atoms in the order of the SMILES, hydrogens last

C1: at (-0.1576, -0.1290, -0.1629)
S2: at (-0.0652, 0.0247, -0.1552)
O3: at (0.0776, -0.0115, -0.1699)
C4: at (-0.0941, 0.0590, 0.0228)
C5: at (-0.0206, -0.0416, 0.1070)
O6: at (-0.0776, -0.1423, 0.1453)
C7: at (0.1226, -0.0253, 0.1413)
C8: at (0.2063, 0.0758, 0.1132)
C9: at (0.1739, 0.1965, 0.0440)
N10: at (0.1513, 0.2976, -0.0078)
H11: at (-0.1426, -0.1669, -0.2637)
H12: at (-0.2632, -0.1083, -0.1459)
H13: at (-0.1194, -0.1994, -0.0894)
H14: at (-0.2010, 0.0497, 0.0408)
H15: at (-0.0616, 0.1613, 0.0384)
H16: at (0.1618, -0.1097, 0.1963)
H17: at (0.3091, 0.0691, 0.1460)

Bonds of each atom but hydrogen, with their lengths:
C1: S2 0.1795, H11 0.1087, H12 0.1089, H13 0.1087
S2: C1 0.1795, O3 0.1480, C4 0.1836
O3: S2 0.1480
C4: S2 0.1836, C5 0.1504, H14 0.1088, H15 0.1085
C5: C4 0.1504, O6 0.1219, C7 0.1481
O6: C5 0.1219
C7: C5 0.1481, C8 0.1342, H16 0.1081
C8: C7 0.1342, C9 0.1429, H17 0.1081
C9: C8 0.1429, N10 0.1158
N10: C9 0.1158

Double bonds: S2=O3, C5=O6, C7=C8
Triple bond: C9#N10

C7=C8 Z: C5 and C9 on the same side

SMILES: C[S@](=O)CC(=O)/C=C\C#N

C1: at (-0.3488, -0.1478, -0.0946)
C2: at (-0.2356, -0.1038, -0.1486)
C3: at (-0.1325, -0.0274, -0.0715)
O4: at (-0.1175, 0.0976, -0.1382)
C5: at (-0.0139, 0.1797, -0.0867)
C6: at (-0.0406, 0.2224, 0.0544)
C7: at (0.0420, 0.2129, 0.1587)
C8: at (0.1815, 0.1563, 0.1564)
C9: at (0.2012, 0.0603, 0.2653)
N10: at (0.2143, -0.0157, 0.3514)
C11: at (-0.0035, -0.1020, -0.0619)
C12: at (0.0663, -0.1512, 0.0435)
C13: at (0.1837, -0.2126, -0.0111)
C14: at (0.1756, -0.1955, -0.1453)
O15: at (0.0619, -0.1284, -0.1785)
H16: at (-0.3725, -0.1288, 0.0093)
H17: at (-0.4206, -0.2041, -0.1524)
H18: at (-0.2119, -0.1224, -0.2526)
H19: at (-0.1674, -0.0123, 0.0313)
H20: at (-0.0129, 0.2670, -0.1519)
H21: at (0.0827, 0.1295, -0.0965)
H22: at (-0.1383, 0.2663, 0.0707)
H23: at (0.0087, 0.2498, 0.2550)
H24: at (0.2032, 0.1053, 0.0628)
H25: at (0.2551, 0.2359, 0.1686)
H26: at (0.0385, -0.1444, 0.1472)
H27: at (0.2626, -0.2622, 0.0425)
H28: at (0.2388, -0.2240, -0.2273)

Bonds of each atom but hydrogen, with their lengths:
C1: C2 0.1329, H16 0.1082, H17 0.1080
C2: C1 0.1329, C3 0.1497, H18 0.1083
C3: C2 0.1497, O4 0.1425, C11 0.1493, H19 0.1096
O4: C3 0.1425, C5 0.1419
C5: O4 0.1419, C6 0.1498, H20 0.1090, H21 0.1093
C6: C5 0.1498, C7 0.1334, H22 0.1083
C7: C6 0.1334, C8 0.1506, H23 0.1084
C8: C7 0.1506, C9 0.1465, H24 0.1088, H25 0.1091
C9: C8 0.1465, N10 0.1156
N10: C9 0.1156
C11: C3 0.1493, C12 0.1357, O15 0.1363
C12: C11 0.1357, C13 0.1433, H26 0.1076
C13: C12 0.1433, C14 0.1355, H27 0.1075
C14: C13 0.1355, O15 0.1361, H28 0.1074
O15: C11 0.1363, C14 0.1361

Double bonds: C1=C2, C6=C7
Triple bond: C9#N10
Aromatic bonds: C11:C12, C11:O15, C12:C13, C13:C14, C14:O15

C3 [C@H]: H19, O4, C11 anticlockwise seen from C2
C6=C7 Z: C5 and C8 on the same side

SMILES: C=C[C@H](OC/C=C\CC#N)c1ccco1